**Tautomers (calculated, gas phase, 298.15 K, machine-learned potential, ±0.7 kcal/mol)**

| tautomer A | tautomer B | ΔH (A to B) (kcal/mol) | ΔG (A to B) (kcal/mol) | B at equilibrium (%) |
| --- | --- | --- | --- | --- |
| C=C1C=Cc2ccc(CO)cc2N1 | Cc1ccc2ccc(CO)cc2n1 | -15.4 | -15.9 | >99 |
| C=C1C=Cc2ccc(Cc3ccccc3)cc2N1 | Cc1ccc2ccc(Cc3ccccc3)cc2n1 | -15.4 | -15.8 | >99 |
| Cc1ccc2c(c1)NC(=Cc1ccccc1)C=C2 | Cc1ccc2ccc(Cc3ccccc3)nc2c1 | -10.8 | -10.3 | >99 |
| C=C1C=Cc2ccc(F)cc2N1 | Cc1ccc2ccc(F)cc2n1 | -15.2 | -15.7 | >99 |